# Computed isomers (isolated molecules, 298.15 K, from a machine-learned potential, ±0.5 kcal/mol)

## C10H12BrF

isomer: ΔH relative to the lowest isomer listed (kcal/mol)
CCC[C@H](Br)c1ccc(F)cc1: 0.0
FCC[C@H](Br)Cc1ccccc1: 0.8

## C4H6ClN3

NCc1nc(Cl)c[nH]1: 0.0
Cc1nnc(Cl)n1C: 11.9
NCc1cc(Cl)[nH]n1: 15.6
[N-]=[N+]=NC/C=C/CCl: 54.3